Interaction energies, calculated (isolated molecules, molecules kept rigid in the shapes that they have in contact, zero with the same shapes far apart, from a machine-learned potential, ±0.1 kcal/mol)

**C=C/C=N/Br and C1CCOC1, Br···C**

| distance (Å) | energy (kcal/mol) |
| --- | --- |
| 3.82 | -3.6 |
| 4.02 | -5.5 |
| 4.22 | -6.0 |
| 4.42 | -5.7 |
| 4.62 | -5.2 |
| 4.92 | -4.2 |
| 5.22 | -3.3 |
| 5.72 | -2.2 |
| 6.22 | -1.4 |
| 7.22 | -0.7 |
| 8.22 | -0.4 |
| 10.22 | -0.1 |

**N/N=C/C(F)F and Cl, N···Cl**

| distance (Å) | energy (kcal/mol) |
| --- | --- |
| 2.77 | -2.0 |
| 2.97 | -5.6 |
| 3.17 | -6.4 |
| 3.37 | -5.9 |
| 3.57 | -5.1 |
| 3.87 | -3.7 |
| 4.17 | -2.6 |
| 4.67 | -1.3 |
| 5.17 | -0.7 |
| 6.17 | -0.2 |
| 7.17 | -0.1 |
| 9.17 | 0.0 |

**CCN and N, N···H**

| distance (Å) | energy (kcal/mol) |
| --- | --- |
| 1.84 | -1.4 |
| 2.04 | -3.4 |
| 2.24 | -3.8 |
| 2.44 | -3.6 |
| 2.64 | -3.1 |
| 2.94 | -2.4 |
| 3.24 | -1.7 |
| 3.74 | -1.0 |
| 4.24 | -0.6 |
| 5.24 | -0.3 |
| 6.24 | -0.1 |
| 8.24 | 0.0 |

**O[C@@H](S)CBr and Fc1ccccc1, Br···C**

| distance (Å) | energy (kcal/mol) |
| --- | --- |
| 3.33 | -2.9 |
| 3.53 | -4.9 |
| 3.73 | -5.4 |
| 3.93 | -5.1 |
| 4.13 | -4.6 |
| 4.43 | -3.6 |
| 4.73 | -2.7 |
| 5.23 | -1.7 |
| 5.73 | -1.0 |
| 6.73 | -0.4 |
| 7.73 | -0.2 |
| 9.73 | -0.1 |

**C[C@@H](F)B(O)O and CC=O, H···O**

| distance (Å) | energy (kcal/mol) |
| --- | --- |
| 1.44 | -3.4 |
| 1.64 | -8.1 |
| 1.84 | -9.2 |
| 2.04 | -8.6 |
| 2.24 | -7.6 |
| 2.54 | -5.9 |
| 2.84 | -4.5 |
| 3.34 | -2.9 |
| 3.84 | -1.9 |
| 4.84 | -0.9 |
| 5.84 | -0.5 |
| 7.84 | -0.2 |

**C=C/C=C/CCl and COC, Cl···C**

| distance (Å) | energy (kcal/mol) |
| --- | --- |
| 3.41 | -3.4 |
| 3.61 | -4.7 |
| 3.81 | -5.0 |
| 4.01 | -4.9 |
| 4.21 | -4.5 |
| 4.51 | -3.8 |
| 4.81 | -3.1 |
| 5.31 | -2.2 |
| 5.81 | -1.5 |
| 6.81 | -0.8 |
| 7.81 | -0.4 |
| 9.81 | -0.1 |